Calculated binding of pairs of molecules (gas phase, best geometry found, against the relaxed molecules far apart, ±0.004 eV)

pair: interaction energy (eV), closest contact
- CCCC with F: -0.091, H···H 1.99 Å